# Bond dissociation enthalpies (calculated, isolated molecules, 298.15 K, some bonds left out, ±0.018 eV)

## [C-]#[N+]CCC#C

bond,radicals formed,bond dissociation enthalpy (eV)
C-C,[C-]#[N+][CH2] + C#C[CH2],3.169
C-H,[C-]#[N+]C[CH]C#C + [H],3.944
C-H,[C-]#[N+][CH]CC#C + [H],4.095
C-C,[C-]#[N+]C[CH2] + [C]#C,5.452
C-H,[C]#CCC[N+]#[C-] + [H],5.800

## CC(C)CF

bond,radicals formed,bond dissociation enthalpy (eV)
C-C,[CH3] + C[CH]CF,3.860
C-C,C[CH]C + [CH2]F,3.922
C-H,C[C](C)CF + [H],4.208
C-H,CC(C)[CH]F + [H],4.316
C-H,[CH2]C(C)CF + [H],4.410
C-F,[CH2]C(C)C + [F],4.911

## Cc1c[nH]c(CN)n1

bond,radicals formed,bond dissociation enthalpy (eV)
C-N,[CH2]c1nc(C)c[nH]1 + [NH2],3.237
C-H,Cc1c[nH]c([CH]N)n1 + [H],3.536
C-H,[CH2]c1c[nH]c(CN)n1 + [H],3.925
N-H,Cc1c[nH]c(C[NH])n1 + [H],4.325
C-C,Cc1c[nH][c]n1 + [CH2]N,4.474
C-C,[CH3] + NCc1n[c]c[nH]1,4.739
C-H,Cc1[c][nH]c(CN)n1 + [H],5.205